Computed bonds broken and formed (isolated molecules, 298.15 K, bond dissociation enthalpies in kJ/mol, ±2 kJ/mol)

COP(C)(=O)OC + CCl -> C + COP(=O)(CCl)OC; broken H-C in COP(C)(=O)OC 433.1, C-Cl in CCl 349.7; formed H-C in C 438.0, C-Cl in COP(=O)(CCl)OC 337.4; ΔH 782.8 - 775.4 = 7.4 kJ/mol